Bond dissociation enthalpies (computed, isolated molecules, 298.15 K, from a machine-learned potential, ±2 kJ/mol)

COC(=O)CC(O)CC=O

bond: radicals formed, bond dissociation enthalpy (kJ/mol)
C-O: [CH3] + [O]C(=O)CC(O)CC=O, 372
C-O: C[O] + O=[C]CC(O)CC=O, 424
C-C: CO[C]=O + [CH2]C(O)CC=O, 399
C-C: [CH2]C(=O)OC + O=CC[CH]O, 351
C-O: COC(=O)C[CH]CC=O + [OH], 411
C-C: COC(=O)C[CH]O + [CH2]C=O, 335
C-C: [CH2]C(O)CC(=O)OC + [CH]=O, 355
C-H: [CH2]OC(=O)CC(O)CC=O + [H], 418
C-H: COC(=O)[CH]C(O)CC=O + [H], 400
C-H: COC(=O)C[C](O)CC=O + [H], 395
O-H: COC(=O)CC([O])CC=O + [H], 457
C-H: COC(=O)CC(O)[CH]C=O + [H], 385
C-H: COC(=O)CC(O)C[C]=O + [H], 375

OCCC1CN1C1CO1

C-O: [OH] + [CH2]CC1CN1C1CO1, 403
C-C: [CH2]O + [CH2]C1CN1C1CO1, 366
C-C: [CH2]CO + [CH]1CN1C1CO1, 416
C-N: OCCC1C[N]1 + [CH]1CO1, 372
O-H: [O]CCC1CN1C1CO1 + [H], 445
C-H: O[CH]CC1CN1C1CO1 + [H], 389
C-H: OC[CH]C1CN1C1CO1 + [H], 411
C-H: OCC[C]1CN1C1CO1 + [H], 437
C-H: OCCC1[CH]N1C1CO1 + [H], 440
C-H: OCCC1CN1[C]1CO1 + [H], 422
C-H: OCCC1CN1C1[CH]O1 + [H], 435

C=CC=C(CCl)C(=O)c1ccccc1

C-C: [CH]=C + [CH]=C(CCl)C(=O)c1ccccc1, 486
C-C: C=CC=[C]C(=O)c1ccccc1 + [CH2]Cl, 407
C-Cl: [CH2]C(=CC=C)C(=O)c1ccccc1 + [Cl], 280
C-C: C=CC=[C]CCl + O=[C]c1ccccc1, 392
C-C: C=CC=C([C]=O)CCl + [c]1ccccc1, 406
C-H: [CH]=CC=C(CCl)C(=O)c1ccccc1 + [H], 469
C-H: C=[C]C=C(CCl)C(=O)c1ccccc1 + [H], 405
C-H: C=C[C]=C(CCl)C(=O)c1ccccc1 + [H], 423
C-H: C=CC=C([CH]Cl)C(=O)c1ccccc1 + [H], 344
C-H: C=CC=C(CCl)C(=O)c1[c]cccc1 + [H], 470
C-H: C=CC=C(CCl)C(=O)c1c[c]ccc1 + [H], 473
C-H: C=CC=C(CCl)C(=O)c1cc[c]cc1 + [H], 472